# Computed conformers (gas phase, atoms numbered as in the SMILES, hydrogens last, machine-learned potential, ±0.004 eV)

## CN(c1ccn[nH]1)C1CCCCC1

conformer	shape	energy above the lowest (eV)
1	C1-N2-C3-C4 -4°; C1-N2-C8-C9 59°; N2 on C8 equatorial	0.000
2	C1-N2-C3-C4 -44°; C1-N2-C8-C9 -169°; N2 on C8 equatorial	0.006
3	C1-N2-C3-C4 164°; C1-N2-C8-C9 -61°; N2 on C8 equatorial	0.008
4	C1-N2-C3-C4 -59°; C1-N2-C8-C9 -58°; N2 on C8 equatorial	0.016

## COC(=O)C(=O)B(O)O

conformer	shape	energy above the lowest (eV)
1	C1-O2-C3-O4 0°; O2-C3-C5-O6 -1°; C3-C5-B7-O8 1°; C5-B7-O8-H13 0°; C5-B7-O9-H14 0°; hydrogen bond O8-H···O4 1.99 Å	0.000
2	C1-O2-C3-O4 0°; O2-C3-C5-O6 0°; C3-C5-B7-O8 0°; C5-B7-O8-H13 0°; C5-B7-O9-H14 180°; hydrogen bond O8-H···O4 1.90 Å	0.067
3	C1-O2-C3-O4 0°; O2-C3-C5-O6 180°; C3-C5-B7-O8 -180°; C5-B7-O8-H13 0°; C5-B7-O9-H14 0°; hydrogen bond O8-H···O6 2.28 Å	0.123

## C=C([SiH3])CO/C=C\c1ccc(N)cc1

conformer	shape	energy above the lowest (eV)
1	C1-C2-C4-O5 -3°; C2-C4-O5-C6 -81°; C4-O5-C6-C7 163°; C6-C7-C8-C9 -177°; C10-C11-N12-H26 -156°	0.000
2	C1-C2-C4-O5 -2°; C2-C4-O5-C6 -80°; C4-O5-C6-C7 171°; C6-C7-C8-C9 -1°; C10-C11-N12-H26 -157°	0.004
3	C1-C2-C4-O5 -138°; C2-C4-O5-C6 -170°; C4-O5-C6-C7 -171°; C6-C7-C8-C9 -1°; C10-C11-N12-H26 156°	0.010
4	C1-C2-C4-O5 -140°; C2-C4-O5-C6 -178°; C4-O5-C6-C7 172°; C6-C7-C8-C9 -176°; C10-C11-N12-H26 -157°	0.012
5	C1-C2-C4-O5 -5°; C2-C4-O5-C6 171°; C4-O5-C6-C7 172°; C6-C7-C8-C9 -5°; C10-C11-N12-H26 27°	0.037

## CC(=O)N/C=C\n1c(N(C)O)nc2nc(S)ccc21

conformer	shape	energy above the lowest (eV)
1	C1-C2-N4-C5 -176°; C2-N4-C5-C6 -175°; C5-C6-N7-C8 -40°; N7-C8-N9-C10 -69°; C8-N9-O11-H29 15°; hydrogen bond O11-H···N12 1.95 Å	0.000
2	C1-C2-N4-C5 -180°; C2-N4-C5-C6 174°; C5-C6-N7-C8 45°; N7-C8-N9-C10 178°; C8-N9-O11-H29 -113°	0.029
3	C1-C2-N4-C5 179°; C2-N4-C5-C6 -179°; C5-C6-N7-C8 -128°; N7-C8-N9-C10 179°; C8-N9-O11-H29 -118°	0.062
4	C1-C2-N4-C5 -177°; C2-N4-C5-C6 -180°; C5-C6-N7-C8 -128°; N7-C8-N9-C10 179°; C8-N9-O11-H29 -118°	0.063
5	C1-C2-N4-C5 178°; C2-N4-C5-C6 180°; C5-C6-N7-C8 134°; N7-C8-N9-C10 -65°; C8-N9-O11-H29 11°; hydrogen bond O11-H···N12 1.96 Å	0.090

## NC(=O)CNC(=O)c1cccc(C=O)c1

conformer	shape	energy above the lowest (eV)
1	H16-N1-C2-O3 176°; N1-C2-C4-N5 68°; C2-C4-N5-C6 -83°; C4-N5-C6-O7 2°; N5-C6-C8-C9 -162°; hydrogen bond N1-H···O7 2.03 Å	0.000
2	H16-N1-C2-O3 5°; N1-C2-C4-N5 70°; C2-C4-N5-C6 -83°; C4-N5-C6-O7 1°; N5-C6-C8-C9 21°; hydrogen bond N1-H···O7 2.04 Å	0.015
3	H16-N1-C2-O3 0°; N1-C2-C4-N5 -176°; C2-C4-N5-C6 -175°; C4-N5-C6-O7 -2°; N5-C6-C8-C9 16°	0.016
4	H16-N1-C2-O3 -179°; N1-C2-C4-N5 -176°; C2-C4-N5-C6 -176°; C4-N5-C6-O7 -1°; N5-C6-C8-C9 -167°	0.026

## C=C[C@H](C#CC)S/C=C\Cl

conformer	shape	energy above the lowest (eV)
1	C1-C2-C3-C4 5°; C2-C3-S7-C8 66°; C3-S7-C8-C9 -177°	0.000
2	C1-C2-C3-C4 -126°; C2-C3-S7-C8 -63°; C3-S7-C8-C9 -174°	0.039
3	C1-C2-C3-C4 -130°; C2-C3-S7-C8 171°; C3-S7-C8-C9 170°	0.064
4	C1-C2-C3-C4 -121°; C2-C3-S7-C8 74°; C3-S7-C8-C9 -168°	0.071
5	C1-C2-C3-C4 -1°; C2-C3-S7-C8 -71°; C3-S7-C8-C9 171°	0.094